Geometry and vibrations (computed, isolated molecules, Å, at the energy minimum)

C[C@H]1O[C@@H](N)[C@]2(C)CCNC[C@H]12, C9H18N2O

Frequencies (harmonic, cm-1): 66, 110, 174, 198, 218, 237, 259, 275, 305, 312, 355, 385, 413, 431, 485, 515, 526, 561, 624, 707, 775, 809, 826, 864, 894, 903, 926, 930, 971, 1000, 1013, 1037, 1059, 1082, 1100, 1112, 1128, 1155, 1164, 1191, 1193, 1207, 1232, 1268, 1281, 1300, 1319, 1346, 1358, 1372, 1378, 1395, 1406, 1418, 1423, 1431, 1449, 1483, 1487, 1490, 1497, 1501, 1504, 1510, 1518, 1666, 2943, 2948, 3008, 3031, 3036, 3041, 3049, 3064, 3067, 3084, 3090, 3107, 3112, 3125, 3126, 3498, 3544, 3584
Zero-point energy: 7.438 eV
Entropy at 298.15 K (vibrations below 60 cm^-1 counted as 60): 431.8 J/(mol K)
Rotational constants (GHz): 1.278, 0.949, 0.702

30
C[C@H]1O[C@@H](N)[C@]2(C)CCNC[C@H]12 C9H18N2O
C -0.021 -0.788 0.431
N 0.480 -2.419 -1.375
H -1.207 1.381 -1.083
C -0.947 0.794 2.192
H -2.070 -0.135 0.639
H 0.994 2.539 0.108
H -0.175 0.531 2.931
H 0.101 -2.853 -2.206
H 1.302 -0.962 2.134
C 0.552 0.464 -0.255
H 1.275 -1.868 -1.674
H 0.664 2.222 -2.477
H -0.456 2.757 1.930
H 1.526 1.442 1.385
N -0.548 1.926 1.364
H -0.500 1.333 -3.464
C -0.528 -1.572 -0.788
H 1.541 0.221 -0.660
C -0.419 0.699 -1.411
H -1.376 -2.208 -0.532
H 0.591 -2.490 1.610
O -1.026 -0.574 -1.682
C 1.004 -1.544 1.261
H 1.024 0.568 -3.002
C -1.234 -0.396 1.291
H -1.847 1.066 2.743
C 0.233 1.238 -2.665
H 1.898 -1.770 0.683
H -1.537 -1.258 1.890
C 0.708 1.655 0.680

C[C@H]1O[C@@H](N)[C@@]2(C)CCNC[C@H]12, C9H18N2O

Frequencies (harmonic, cm-1): 93, 124, 162, 203, 229, 239, 269, 282, 302, 340, 350, 386, 422, 435, 480, 499, 517, 556, 605, 686, 760, 797, 831, 858, 885, 900, 942, 949, 968, 982, 998, 1018, 1060, 1090, 1109, 1125, 1146, 1164, 1173, 1185, 1203, 1212, 1229, 1244, 1275, 1308, 1310, 1340, 1351, 1363, 1375, 1388, 1405, 1415, 1421, 1441, 1455, 1485, 1488, 1491, 1501, 1504, 1510, 1525, 1527, 1667, 2966, 2969, 2993, 3010, 3036, 3042, 3047, 3070, 3076, 3081, 3106, 3112, 3113, 3127, 3138, 3507, 3542, 3592
Zero-point energy: 7.444 eV
Entropy at 298.15 K (vibrations below 60 cm^-1 counted as 60): 427.9 J/(mol K)
Rotational constants (GHz): 1.315, 0.886, 0.693

30
C[C@H]1O[C@@H](N)[C@@]2(C)CCNC[C@H]12 C9H18N2O
C -0.792 1.696 0.029
H 1.853 1.587 1.450
C 0.623 -1.760 -0.182
H -0.870 -0.372 -2.158
N 1.401 -1.765 1.059
C 1.278 1.084 -1.150
N -1.406 1.913 1.309
H -0.891 -0.752 0.850
C 1.254 0.681 1.332
H -3.299 -0.789 -1.889
H 0.078 -2.703 -0.245
H 2.934 -0.387 0.493
H 1.244 -1.674 -1.084
H 2.702 -0.643 2.219
C 2.174 -0.540 1.272
H 2.043 0.337 -1.349
C -0.330 -0.591 -0.079
H 0.674 1.198 -2.048
H -2.351 -2.174 -1.335
H 1.785 2.034 -0.967
C -2.590 -1.128 -1.136
H -0.525 2.674 -0.371
H -2.216 2.508 1.196
C 0.409 0.743 0.066
C -1.336 -0.288 -1.169
H 0.608 0.597 2.205
O -1.677 1.092 -0.943
H -1.734 1.041 1.704
H -3.065 -1.057 -0.157
H 2.021 -2.562 1.075

C[C@H]1O[C@H](OC(F)(F)F)Cc2nnccc21, C9H9F3N2O2

Frequencies (harmonic, cm-1): 18, 34, 69, 100, 154, 178, 207, 243, 282, 303, 339, 374, 422, 438, 444, 466, 510, 550, 581, 605, 640, 649, 703, 739, 770, 799, 845, 866, 885, 908, 974, 991, 1006, 1035, 1046, 1067, 1108, 1129, 1153, 1173, 1187, 1210, 1224, 1239, 1273, 1277, 1303, 1343, 1367, 1373, 1408, 1413, 1416, 1427, 1469, 1481, 1495, 1506, 1601, 1628, 3028, 3055, 3068, 3126, 3132, 3140, 3145, 3190, 3205
Zero-point energy: 4.992 eV
Entropy at 298.15 K (vibrations below 60 cm^-1 counted as 60): 477.7 J/(mol K)
Rotational constants (GHz): 0.990, 0.352, 0.315

25
C[C@H]1O[C@H](OC(F)(F)F)Cc2nnccc21 C9H9F3N2O2
C -1.046 -0.685 -0.946
C 0.675 0.125 -2.339
H 1.538 0.501 0.392
H 0.526 -0.728 -4.317
H 1.557 0.712 -2.555
F -0.019 -1.235 3.916
H -2.653 -0.126 0.334
H 1.179 2.947 0.575
C 0.843 2.406 -0.307
C -1.764 -0.756 0.368
H -0.075 2.861 -0.674
C 0.073 0.139 -1.097
N -0.969 -1.435 -3.125
O -0.306 0.978 1.160
C -0.879 -0.246 1.481
H 1.610 2.488 -1.075
O 0.119 -1.263 1.694
N -1.541 -1.440 -1.926
H -1.428 -0.088 2.405
F 1.565 -0.140 2.973
H -2.081 -1.779 0.561
C 0.601 0.956 0.056
C 0.793 -1.222 2.856
F 1.571 -2.289 2.912
C 0.109 -0.679 -3.321